Distorted molecules: computed positions (Å) and forces (eV/Å, ±0.009); atoms in the order of the SMILES, hydrogens last

Nc1ccc(N2C[C@@H]2C(F)F)cc1:

Energy above the relaxed shape: 7.51 eV

atom	x (Å)	y (Å)	z (Å)	Fx (eV/Å)	Fy (eV/Å)	Fz (eV/Å)
N1	-1.57	2.51	-2.67	-10.11	-5.84	8.62
C2	-0.91	1.84	-1.45	2.82	-0.12	-4.91
C3	-1.53	1.21	-0.42	-9.49	5.85	-4.98
C4	-1.03	0.66	0.58	3.33	-5.62	5.92
C5	0.28	0.20	0.44	4.71	1.28	0.48
N6	0.96	-0.41	1.60	-2.09	-0.02	-0.24
C7	2.11	-1.19	1.35	-5.05	-2.30	-1.75
C8	0.65	-1.87	1.84	5.06	3.60	0.23
C9	-0.08	-2.62	0.87	-1.41	0.44	4.44
F10	-1.37	-2.43	1.30	-1.90	-0.42	0.13
F11	0.16	-3.89	0.97	0.57	-2.42	-0.50
C12	1.16	0.67	-0.63	-22.44	2.25	-0.27
C13	0.49	1.52	-1.68	-6.40	-4.29	13.47
H14	-0.96	3.02	-3.00	7.14	6.80	-4.10
H15	-2.50	3.13	-2.27	3.71	-2.09	-1.68
H16	-2.77	1.42	-0.33	3.29	-0.41	-0.44
H17	-1.66	0.29	1.41	0.63	0.25	-0.43
H18	2.90	-1.28	1.96	2.41	0.25	2.07
H19	2.15	-1.51	0.34	0.94	-0.03	-0.80
H20	0.63	-2.12	2.89	-0.40	-0.25	0.08
H21	-0.12	-2.24	-0.04	0.73	1.24	-4.73
H22	2.00	0.66	-0.66	18.40	-1.23	-0.35
H23	0.87	1.72	-2.46	5.57	3.08	-10.27

CP(C)[C@@H](CC=O)Cc1ccc(N)cc1:

Energy above the relaxed shape: 0.40 eV

atom	x (Å)	y (Å)	z (Å)	Fx (eV/Å)	Fy (eV/Å)	Fz (eV/Å)
C1	-1.73	0.26	-1.31	1.08	1.56	-2.25
P2	-1.71	1.53	0.00	0.28	-0.15	-0.18
C3	-3.48	1.42	0.45	0.34	0.50	1.64
C4	-0.97	0.59	1.43	0.51	-0.45	-0.19
C5	-1.31	-0.93	1.47	0.26	0.46	0.17
C6	-0.96	-1.52	2.82	0.71	0.05	-0.65
O7	-0.08	-2.33	2.97	-0.24	0.03	0.26
C8	0.56	0.87	1.57	0.02	-2.22	-1.23
C9	1.36	0.37	0.35	-0.50	1.00	0.30
C10	1.65	1.25	-0.71	-0.70	-0.11	1.39
C11	2.32	0.82	-1.80	0.54	0.17	-1.44
C12	2.70	-0.52	-1.92	0.59	0.60	-1.55
N13	3.40	-0.94	-3.05	0.13	1.18	-1.72
C14	2.46	-1.38	-0.90	0.27	-1.93	0.06
C15	1.78	-0.94	0.20	-0.55	-0.82	2.20
H16	-2.26	-0.61	-1.08	-0.71	-1.34	0.50
H17	-0.70	0.01	-1.67	-0.70	0.11	0.49
H18	-2.23	0.71	-2.22	0.39	-0.36	0.98
H19	-4.06	1.86	-0.34	-0.46	0.19	-0.55
H20	-3.63	2.06	1.36	-0.04	-0.55	-0.75
H21	-3.81	0.41	0.67	-0.12	-0.03	-0.08
H22	-1.44	1.06	2.28	-0.31	0.28	0.66
H23	-2.37	-1.04	1.36	-0.43	-0.09	-0.21
H24	-0.78	-1.47	0.68	-0.12	0.10	0.27
H25	-1.52	-1.12	3.68	-0.12	-0.03	0.07
H26	0.93	0.32	2.43	-0.02	0.15	0.19
H27	0.74	1.90	1.69	0.10	1.30	0.26
H28	1.33	2.28	-0.64	-0.01	0.27	0.04
H29	2.54	1.52	-2.62	-0.05	-0.34	0.26
H30	3.38	-1.93	-3.24	-0.09	-0.16	0.03
H31	3.27	-0.37	-3.93	0.11	-1.00	1.71
H32	2.78	-2.44	-0.97	-0.24	0.91	0.04
H33	1.60	-1.67	1.03	0.07	0.71	-0.72

N#CC/C(Cc1ccc([N+](=O)[O-])cc1)=N/O:

Energy above the relaxed shape: 0.91 eV

atom	x (Å)	y (Å)	z (Å)	Fx (eV/Å)	Fy (eV/Å)	Fz (eV/Å)
N1	2.01	-3.53	0.16	-1.07	3.54	2.92
C2	1.78	-2.60	0.89	1.70	-4.07	-3.36
C3	1.56	-1.39	1.64	-0.20	0.69	1.43
C4	2.07	-0.13	0.94	0.89	-0.09	2.56
C5	1.70	0.07	-0.49	0.45	0.94	-0.01
C6	0.21	0.24	-0.65	-0.14	-1.93	-0.74
C7	-0.47	1.36	-0.18	-0.24	0.65	-0.02
C8	-1.85	1.50	-0.29	1.07	-0.75	-0.42
C9	-2.53	0.47	-0.92	-0.39	-0.92	0.40
N10	-3.98	0.61	-0.96	-1.37	-4.95	-3.40
O11	-4.67	-0.35	-1.52	2.20	1.79	1.45
O12	-4.50	1.59	-0.59	-1.06	3.20	1.60
C13	-1.95	-0.72	-1.35	2.13	0.04	0.20
C14	-0.49	-0.84	-1.24	-3.49	1.81	0.68
N15	2.73	0.65	1.78	-1.44	-0.88	-2.61
O16	3.04	1.87	1.11	0.39	-0.18	0.96
H17	1.94	-1.46	2.71	-0.28	0.08	-1.57
H18	0.48	-1.31	1.70	-0.16	0.22	0.19
H19	2.19	0.98	-0.86	0.13	-0.25	-0.01
H20	2.06	-0.80	-1.06	-0.19	0.26	0.06
H21	0.05	2.20	0.25	0.41	-0.05	0.20
H22	-2.34	2.36	0.10	-0.37	0.37	0.05
H23	-2.57	-1.55	-1.70	0.34	0.58	0.06
H24	-0.07	-1.76	-1.54	0.73	-0.46	-0.20
H25	3.55	2.27	1.83	-0.02	0.34	-0.42